# Bonds broken and formed (calculated, gas phase, 298.15 K, bond dissociation enthalpies in kcal/mol, machine-learned potential, ±0.6 kcal/mol)

Clc1ccc2cc(Br)oc2c1 + F → Fc1cc2ccc(Cl)cc2o1 + Br
Broken: C-Br in Clc1ccc2cc(Br)oc2c1 86.0, F-H in F 136.3
Formed: C-F in Fc1cc2ccc(Cl)cc2o1 131.3, Br-H in Br 87.2
ΔH = 222.3 - 218.5 = 3.8 kcal/mol

CN(C)c1c[nH]c2cc(C=O)ccc12 + [H][H] → CNC + O=Cc1ccc2cc[nH]c2c1
Broken: N-C in CN(C)c1c[nH]c2cc(C=O)ccc12 99.9, H-H in [H][H] 104.1
Formed: N-H in CNC 93.8, C-H in O=Cc1ccc2cc[nH]c2c1 120.2
ΔH = 204.0 - 214.0 = -10.0 kcal/mol